Calculated weakest bonds of unstable molecules (isolated molecules, 298.15 K, machine-learned potential, ±0.5 kcal/mol)

molecule: weakest bond, bond dissociation enthalpy (kcal/mol)
O=[N+]([O-])OCBr: N-O, 36.8
NCCCCCN[N+](=O)[O-]: N-N, 52.5